**Calculated enthalpies of isomers of C13H10N4O (gas phase, 298.15 K, ±3 kJ/mol)**

| isomer | ΔH relative to the lowest isomer listed (kJ/mol) |
| --- | --- |
| O=C(Nc1ccc2cccnc2c1)c1cnc[nH]1 | 0 |
| N#Cc1ccc(NC(=O)Nc2ccncc2)cc1 | 34 |
| O=C(Nc1ccc2nn[nH]c2c1)c1ccccc1 | 97 |
| c1cc(OCc2cnccn2)c2nccnc2c1 | 164 |
| c1ccc2nc(COc3ccncc3)nnc2c1 | 218 |